**Enthalpies of isomers, calculated (gas phase, 298.15 K)**

C8H13N (±0.4 kcal/mol):

| isomer | enthalpy above the lowest of these (kcal/mol) |
| --- | --- |
| C#CC/C=C/CN(C)C | 44.9 |
| C[C@@H](CC#N)CC1CC1 | 0.0 |

C7H13NO2 (±0.2 kcal/mol):

| isomer | enthalpy above the lowest of these (kcal/mol) |
| --- | --- |
| COCCN(C)/C=C\C=O | 5.0 |
| COCCN(C)/C=C/C=O | 0.0 |

C9H8BrF (±0.2 kcal/mol):

| isomer | enthalpy above the lowest of these (kcal/mol) |
| --- | --- |
| Fc1cccc(/C=C\CBr)c1 | 1.3 |
| Fc1cccc(/C=C/CBr)c1 | 0.0 |

C8H16FNO (±0.5 kcal/mol):

| isomer | enthalpy above the lowest of these (kcal/mol) |
| --- | --- |
| CC(C)(C)CC(=N)OCCF | 21.1 |
| CC(=O)NC[C@@H](F)C(C)(C)C | 0.0 |

C17H26ClN3O2S (±0.3 kcal/mol):

| isomer | enthalpy above the lowest of these (kcal/mol) |
| --- | --- |
| COC(=O)NN[C@@H]1S[C@@H](/C=C(\C)n2cccc2C(C)(C)C)C[C@H]1Cl | 2.2 |
| COC(=O)NN[C@@H]1S[C@@H](/C=C(/C)n2cccc2C(C)(C)C)C[C@@H]1Cl | 1.8 |
| COC(=O)NN[C@@H]1S[C@H](/C=C(/C)n2cccc2C(C)(C)C)C[C@H]1Cl | 0.1 |
| COC(=O)NN[C@@H]1S[C@@H](/C=C(/C)n2cccc2C(C)(C)C)C[C@H]1Cl | 0.0 |

C14H19N7O2S (±0.3 kcal/mol):

| isomer | enthalpy above the lowest of these (kcal/mol) |
| --- | --- |
| O=C(Oc1nnnn1CCCc1nnsn1)[C@@H]1CC[C@@H]2CC[C@H]2C1 | 8.0 |
| O=C(Oc1nnnn1CCCc1nnsn1)[C@@H]1CC[C@H]2CC[C@@H]2C1 | 5.1 |
| O=C(Oc1nnnn1CCCc1nnsn1)[C@@H]1CC[C@@H]2CC[C@@H]2C1 | 1.3 |
| O=C(Oc1nnnn1CCCc1nnsn1)[C@@H]1CC[C@H]2CC[C@H]2C1 | 0.0 |